# Electron affinities of radicals (computed, gas phase, 298.15 K, machine-learned potential, ±2 kJ/mol)

{"radical": "COC(=O)[CH]C(O)OC", "anion": "COC(=O)[CH-]C(O)OC", "electron_affinity_kj_per_mol": 208.3}
{"radical": "COC(=O)CC([O])OC", "anion": "COC(=O)CC([O-])OC", "electron_affinity_kj_per_mol": 255.6}